Calculated electron affinities of radicals (gas phase, 298.15 K, ±0.02 eV)

| radical | anion | electron affinity (eV) |
| --- | --- | --- |
| NN1CCOC([S])C1 | NN1CCOC([S-])C1 | 2.364 |
| [O]C(=O)C1CNCCO1 | O=C([O-])C1CNCCO1 | 3.690 |
| O=C(O)C1C[N]CCO1 | O=C(O)C1C[N-]CCO1 | 1.535 |